# Conformers, calculated (gas phase, atoms numbered as in the SMILES, hydrogens last, ±0.1 kcal/mol)

## C=CO[C@H](/C=C/C(N)=O)c1ccc(N)cc1

conformer,shape,relative energy (kcal/mol)
1,C1-C2-O3-C4 -3°; C2-O3-C4-C5 -165°; O3-C4-C5-C6 -2°; C5-C6-C7-N8 179°; C6-C7-N8-H23 -5°,0.00
2,C1-C2-O3-C4 -3°; C2-O3-C4-C5 -161°; O3-C4-C5-C6 -130°; C5-C6-C7-N8 -176°; C6-C7-N8-H23 174°,0.28
3,C1-C2-O3-C4 8°; C2-O3-C4-C5 -81°; O3-C4-C5-C6 -6°; C5-C6-C7-N8 -178°; C6-C7-N8-H23 11°,0.56
4,C1-C2-O3-C4 -3°; C2-O3-C4-C5 -165°; O3-C4-C5-C6 2°; C5-C6-C7-N8 26°; C6-C7-N8-H23 172°,1.39

## C=CO[C@H](/C=C\C(N)=O)c1ccc(N)cc1

conformer,shape,relative energy (kcal/mol)
1,C1-C2-O3-C4 -2°; C2-O3-C4-C5 -76°; O3-C4-C5-C6 144°; C5-C6-C7-N8 -177°; C6-C7-N8-H23 -1°,0.00
2,C1-C2-O3-C4 -1°; C2-O3-C4-C5 -77°; O3-C4-C5-C6 142°; C5-C6-C7-N8 -175°; C6-C7-N8-H23 7°,0.08
3,C1-C2-O3-C4 -178°; C2-O3-C4-C5 -172°; O3-C4-C5-C6 140°; C5-C6-C7-N8 -169°; C6-C7-N8-H23 174°,0.98
4,C1-C2-O3-C4 166°; C2-O3-C4-C5 -73°; O3-C4-C5-C6 138°; C5-C6-C7-N8 -170°; C6-C7-N8-H23 176°,1.54
5,C1-C2-O3-C4 1°; C2-O3-C4-C5 -168°; O3-C4-C5-C6 88°; C5-C6-C7-N8 -37°; C6-C7-N8-H23 -11°,1.58